# Reaction enthalpies from bond strengths (computed, isolated molecules, 298.15 K, bond dissociation enthalpies in kcal/mol, from a machine-learned potential, ±0.4 kcal/mol)

COC(=S)CO + [H][H] → CO + COC=S
Broken: C-C in COC(=S)CO 88.1, H-H in [H][H] 104.1
Formed: C-H in CO 96.0, C-H in COC=S 96.4
ΔH = 192.2 - 192.4 = -0.2 kcal/mol